Computed deprotonation enthalpies of C#Cc1nnsc1C#N (isolated molecules, 298.15 K, ±2 kJ/mol):

ion formed        atom  deprotonation enthalpy (kJ/mol)
[C-]#Cc1nnsc1C#N  C     1475.5